# Computed reaction enthalpies from bond strengths (isolated molecules, 298.15 K, bond dissociation enthalpies in kJ/mol, ±2 kJ/mol)

CC(C=O)CN(C)C + OO -> CN(C)CO + CC(O)C=O
Broken: C-C in CC(C=O)CN(C)C 295.6, O-O in OO 209.5
Formed: C-O in CN(C)CO 377.3, C-O in CC(O)C=O 362.8
ΔH = 505.1 - 740.1 = -235.0 kJ/mol

CC(C=[N+]=[N-])CC1CC1 + [H][H] -> CC(C)C=[N+]=[N-] + C1CC1
Broken: C-C in CC(C=[N+]=[N-])CC1CC1 415.9, H-H in [H][H] 435.4
Formed: C-H in CC(C)C=[N+]=[N-] 426.9, C-H in C1CC1 454.7
ΔH = 851.3 - 881.6 = -30.3 kJ/mol

CC(CBr)C(=O)O + O -> CO + O=C(O)CCBr
Broken: C-C in CC(CBr)C(=O)O 345.7, O-H in O 496.4
Formed: C-O in CO 384.1, C-H in O=C(O)CCBr 391.5
ΔH = 842.1 - 775.6 = 66.5 kJ/mol